Molecules relaxed and distorted: calculated positions (bohr); atoms in the order of the SMILES, hydrogens last

C#C[C@H]1CCC[C@H](C(=O)N=[N+]=[N-])C1

Relaxed:
atom  x (bohr)  y (bohr)  z (bohr)
C1    4.400     -3.098    -3.477
C2    3.574     -1.065    -2.861
C3    2.522     1.379     -2.088
C4    0.129     2.009     -3.606
C5    -2.032    0.220     -2.958
C6    -2.593    0.233     -0.132
C7    -0.205    -0.414    1.384
C8    -0.775    -0.378    4.167
O9    0.017     1.140     5.670
N10   -2.448    -2.389    4.843
N11   -2.980    -2.353    7.144
N12   -3.550    -2.457    9.185
C13   1.937     1.400     0.753
H14   5.151     -4.874    -4.029
H15   3.948     2.820     -2.467
H16   0.547     1.940     -5.621
H17   -0.419    3.947     -3.149
H18   -1.527    -1.696    -3.545
H19   -3.722    0.749     -4.009
H20   -4.089    -1.105    0.318
H21   -3.247    2.111     0.438
H22   0.351     -2.347    0.902
H23   1.385     3.310     1.305
H24   3.623     0.920     1.833

0.1172 hartree higher:
atom  x (bohr)  y (bohr)  z (bohr)
C1    4.418     -3.071    -3.518
C2    3.586     -1.125    -2.908
C3    2.626     1.327     -2.211
C4    0.205     1.946     -3.753
C5    -1.804    0.189     -2.886
C6    -2.792    0.161     -0.241
C7    -0.137    -0.454    1.387
C8    -0.743    -0.390    4.138
O9    -0.039    0.872     5.771
N10   -2.415    -2.264    4.926
N11   -2.897    -2.243    7.263
N12   -3.496    -2.533    9.150
C13   1.970     1.464     0.817
H14   5.042     -4.760    -3.810
H15   4.072     2.782     -2.538
H16   0.520     1.933     -5.703
H17   -0.506    4.050     -3.115
H18   -1.513    -1.773    -3.553
H19   -3.615    0.636     -3.740
H20   -4.053    -0.995    0.190
H21   -3.309    2.069     0.420
H22   0.344     -2.466    0.566
H23   1.411     3.592     1.399
H24   3.462     0.858     1.878

CC(=O)[C@H]1C(=O)OC[C@@H]1O

Relaxed:
atom  x (bohr)  y (bohr)  z (bohr)
C1    0.260     -4.483    -2.079
C2    0.754     -2.658    0.025
O3    1.593     -3.293    2.061
C4    0.283     0.132     -0.445
C5    -2.267    0.888     -1.542
O6    -3.573    -0.234    -3.006
O7    -2.917    3.169     -0.587
C8    -0.983    4.094     1.088
C9    0.441     1.748     1.920
O10   2.898     2.386     2.685
H11   -1.725    -4.396    -2.611
H12   1.335     -3.920    -3.746
H13   0.792     -6.373    -1.494
H14   1.711     0.786     -1.798
H15   0.271     5.365     0.059
H16   -1.908    5.105     2.613
H17   -0.584    0.799     3.441
H18   3.622     0.889     3.413

0.0340 hartree higher:
atom  x (bohr)  y (bohr)  z (bohr)
C1    0.236     -4.512    -2.183
C2    0.653     -2.632    0.064
O3    1.573     -3.396    2.150
C4    0.143     0.137     -0.563
C5    -2.276    0.811     -1.507
O6    -3.588    -0.246    -3.087
O7    -2.985    3.193     -0.598
C8    -1.014    4.094     1.056
C9    0.440     1.702     1.872
O10   2.734     2.334     2.635
H11   -1.688    -4.362    -2.586
H12   1.458     -3.921    -3.650
H13   0.698     -6.412    -1.568
H14   1.822     0.662     -1.708
H15   0.289     5.350     0.014
H16   -1.867    5.031     2.536
H17   -0.622    0.890     3.491
H18   3.635     0.929     3.384

OCCCc1cccc(Br)c1

0.0191 hartree higher:
atom  x (bohr)  y (bohr)  z (bohr)
O1    -2.622    3.790     -3.055
C2    -2.026    1.244     -3.695
C3    -3.516    -0.470    -1.958
C4    -2.947    -0.019    0.844
C5    -0.211    -0.457    1.474
C6    0.720     -2.902    1.793
C7    3.266     -3.321    2.283
C8    4.939     -1.300    2.457
C9    4.000     1.126     2.135
Br10  6.244     3.903     2.344
C11   1.461     1.573     1.653
H12   -1.676    4.888     -4.141
H13   -2.529    0.850     -5.660
H14   0.000     0.900     -3.464
H15   -3.082    -2.426    -2.453
H16   -5.931    -0.118    -2.361
H17   -3.472    1.911     1.328
H18   -4.119    -1.283    1.973
H19   -0.563    -4.489    1.660
H20   3.960     -5.224    2.536
H21   6.922     -1.597    2.838
H22   0.779     3.483     1.397

Relaxed:
atom  x (bohr)  y (bohr)  z (bohr)
O1    -2.622    3.790     -3.055
C2    -2.026    1.244     -3.695
C3    -3.516    -0.470    -1.958
C4    -2.947    -0.019    0.844
C5    -0.211    -0.457    1.474
C6    0.720     -2.902    1.793
C7    3.266     -3.321    2.283
C8    4.939     -1.300    2.457
C9    4.000     1.126     2.135
Br10  6.244     3.903     2.344
C11   1.461     1.573     1.653
H12   -1.676    4.888     -4.141
H13   -2.529    0.850     -5.660
H14   0.000     0.900     -3.464
H15   -3.082    -2.426    -2.453
H16   -5.528    -0.176    -2.293
H17   -3.472    1.911     1.328
H18   -4.119    -1.283    1.973
H19   -0.563    -4.489    1.660
H20   3.960     -5.224    2.536
H21   6.922     -1.597    2.838
H22   0.779     3.483     1.397